Geometry (computed, isolated molecules, Å, at the energy minimum)

**CN(c1cncs1)[C@@]1(Br)C[C@@H](F)CCCN[C@@]1(S)S(N)(=O)=O, C11H18BrFN4O2S3**

Rotational constants (GHz): 0.241, 0.189, 0.169

40
C11H18BrFN4O2S3
H 1.1433 1.9325 2.2881
N -0.4538 -2.2199 -0.4127
H -3.0037 1.0500 0.5803
C -2.3099 1.8766 0.4968
H -2.5462 -0.4244 2.9067
H 1.6650 5.4919 0.1670
H 1.8033 -1.8146 -3.4563
H 2.7504 -2.6973 -1.3536
N -0.9224 1.3993 0.4498
H 1.4801 -3.7316 -1.9775
H 1.1921 1.3602 -0.8545
C 0.9389 -2.6384 -0.1992
C 1.2415 -1.6915 -2.5287
N 1.6519 3.8197 1.4351
Br -1.5933 0.4792 -2.1770
O -0.9132 -2.4439 2.4548
C -0.5871 0.2888 -0.4214
C 0.9074 0.3143 -0.7862
H -1.0874 -2.9999 -0.3732
C 1.6759 -2.7545 -1.5323
H 1.1079 0.3882 -2.9162
S -0.0329 3.8572 -0.5083
H 1.4438 -1.9403 0.4574
H -1.4478 0.8365 2.6845
H -2.5614 2.4576 -0.3929
H 0.1878 -1.8206 -2.7682
C 0.9274 2.6583 1.5188
H 0.9426 -3.5929 0.3276
H -2.4090 2.5193 1.3706
S -2.8517 -1.3501 0.1301
O 0.7200 -0.5818 2.2091
C 1.2476 4.5309 0.4246
N -1.5787 -0.1346 2.9315
S -0.6030 -1.1050 2.0581
C -1.0414 -1.0842 0.2155
H 1.4751 -0.0820 0.0509
F 2.8301 -0.0411 -1.9930
C -0.0299 2.4842 0.5636
C 1.4471 -0.2562 -2.1062
H -2.8062 -2.3399 1.0365

**CN(c1cncs1)[C@@]1(Br)C[C@H](F)CCCN[C@@]1(S)S(N)(=O)=O, C11H18BrFN4O2S3**

Rotational constants (GHz): 0.260, 0.198, 0.157

40
C11H18BrFN4O2S3
C -0.5688 -0.2954 -0.0691
H 0.7420 0.9923 0.9922
C 1.3672 1.0774 -2.5126
H -4.0373 0.2705 4.3257
H 0.1761 3.1049 0.5129
S 0.2468 -1.8507 -2.3116
N 3.0658 -2.0676 -0.7544
H -0.9046 -2.9491 -0.3540
S -3.3025 -0.2754 2.0537
C 0.6953 -0.7894 -0.9123
Br -2.1433 -0.0324 -1.3690
H -1.4076 -3.2382 1.3081
F -1.7775 2.8337 0.2318
H 1.1707 3.1205 -3.0562
H -0.5152 3.8260 -1.6037
C -1.6475 -0.8158 2.0550
O 1.3215 -3.0156 0.6505
C -3.1931 -0.0929 3.7603
N -2.0498 -0.4033 4.3002
H 3.7268 -1.3093 -0.8267
C -1.1729 -0.8195 3.3322
H -0.1699 -1.1197 3.5930
H 1.8877 2.8929 -1.4809
N -0.9533 -1.2561 0.9109
H -2.5274 -2.4513 0.1645
H -0.9019 1.1370 1.4698
C -0.2798 2.7626 -1.5378
C -1.4832 -2.5536 0.4685
C -0.2683 1.0605 0.5905
H 1.5186 -2.2258 -2.5103
O 2.2039 -0.7697 1.2452
C 1.0963 2.5260 -2.1439
H 2.2478 1.0241 -3.1564
S 1.8115 -1.7355 0.2585
N 1.6029 0.2434 -1.3337
C -0.4685 2.4352 -0.0645
H 3.4815 -2.9471 -0.4800
H -1.0318 2.2402 -2.1232
H 1.9109 0.7924 -0.5447
H 0.5307 0.6737 -3.0787

**CN(/C=C/c1ccncc1)CBr, C9H11BrN2**

Rotational constants (GHz): 1.585, 0.239, 0.227

23
C9H11BrN2
H -3.3015 -1.2316 -1.9466
Br -0.7390 -3.6976 -1.7916
C 1.6014 2.1500 -0.1225
H 1.2767 2.5449 -1.0759
H -2.6427 0.3271 -1.4333
C 2.5176 1.2642 2.2573
H -1.5599 -3.1171 0.5018
C -2.3914 -0.7026 -1.6766
H 0.9777 -0.2096 2.2071
N 3.1441 2.3138 1.7142
H 3.1770 3.5877 0.1026
C -1.9037 -2.7354 -0.4512
H 2.8983 0.9304 3.2143
C 2.6725 2.7354 0.5392
C 1.4379 0.6143 1.6803
C -0.1706 0.4347 -0.2589
H -1.7070 -0.7165 -2.5291
H -2.8995 -3.0823 -0.6949
C 0.9522 1.0511 0.4436
H -0.2710 -1.3496 0.8682
N -1.8064 -1.3429 -0.5172
C -0.6978 -0.7562 0.0697
H -0.5650 0.9878 -1.1006

**Fc1ccc(Cc2cccc(S)c2)cc1, C13H11FS**

Rotational constants (GHz): 1.328, 0.221, 0.214

26
C13H11FS
C 3.4094 -0.6362 -0.3323
H 1.2223 0.9035 -2.4162
H -4.0953 0.5834 2.4035
C -2.3596 1.0442 1.1939
C 2.8614 -0.1590 -1.5187
C -0.3463 1.4711 -0.2725
C -2.7328 -1.4752 0.0798
H 4.7013 -1.0466 -2.6419
H -2.2162 2.0230 1.6326
C -3.4155 0.2498 1.6339
C -3.5798 -0.9970 1.0645
C -1.4859 0.6009 0.2052
H 1.0127 0.4161 1.8291
C 1.6464 0.5305 -1.4916
C 1.5326 0.2631 0.8925
C 0.9759 0.7461 -0.2935
H 3.1678 -0.7926 1.7884
H 4.3477 -1.1734 -0.3407
H -0.5633 1.8432 -1.2758
H -0.2738 2.3445 0.3779
F -4.5922 -1.7760 1.4834
H -2.8954 -2.4585 -0.3359
C 2.7398 -0.4197 0.8684
H -1.0061 -1.0333 -1.1017
S 3.6306 -0.3843 -3.0894
C -1.6857 -0.6677 -0.3429

**NC[C@@H](Cl)Oc1ccc2ccccc2c1, C12H12ClNO**

Rotational constants (GHz): 1.335, 0.262, 0.234

27
C12H12ClNO
C 3.4952 -0.6082 1.4513
H 4.3126 0.0723 1.6507
C 1.3761 -2.3500 0.9275
H 0.5544 -3.0236 0.7227
N -4.6793 0.9532 -1.3798
H -2.4965 0.0717 -0.2040
H 4.5051 -2.3161 2.2274
C 0.0526 -0.4861 -0.0125
C -3.4200 1.6755 -1.3212
H -5.4528 1.6014 -1.4120
C -0.0380 0.8429 -0.3286
C 3.6014 -1.9378 1.7714
C 1.0342 1.7296 -0.0767
C 2.5300 -2.8165 1.5047
H 3.0013 1.9430 0.6988
H -0.7452 -1.1802 -0.2307
H 0.9151 2.7683 -0.3487
H -3.4465 2.3594 -0.4728
Cl -2.1478 -0.4208 -2.4719
C -2.2889 0.7100 -1.0606
C 2.3176 -0.1016 0.8532
C 1.2395 -0.9819 0.5890
H 2.6218 -3.8633 1.7576
H -3.1700 2.2532 -2.2164
H -4.7212 0.3926 -2.2204
O -1.1315 1.4467 -0.8999
C 2.1809 1.2659 0.5019

**CS[C@@H]1CC(=O)N(C)C1, C6H11NOS**

Rotational constants (GHz): 3.098, 0.795, 0.660

20
C6H11NOS
C -1.3376 -2.5505 -1.8067
C -0.1042 -0.3845 -0.6772
C 0.0286 1.1347 -0.5123
H 0.6062 1.5853 -1.3191
H 1.9250 2.9548 0.5801
C 1.1771 2.5339 1.2511
O 0.9990 0.0763 2.6981
H -1.4145 -3.0169 -0.8273
H -0.3808 -2.7971 -2.2629
H 0.7845 -0.7590 -1.1874
H -0.9541 1.6199 -0.4826
C 0.6016 0.1649 1.5539
H 0.3472 -1.8721 0.8934
H -2.1384 -2.9230 -2.4403
H 1.6180 2.3646 2.2293
C -0.1289 -0.9049 0.7588
H 0.3516 3.2422 1.3471
S -1.5430 -0.7659 -1.6899
H -1.1505 -0.9663 1.1388
N 0.7132 1.2637 0.7551